# Computed enthalpies of isomers (isolated molecules, 298.15 K)

## C13H17F2N5O2 (±1.3 kJ/mol)

isomer	relative enthalpy (kJ/mol)
CN[C@]1(NC(=O)c2nccnn2)[C@H](C)[C@H](O)[C@H]1/C=C\C(F)F	8
CN[C@]1(NC(=O)c2nccnn2)[C@H](C)[C@H](O)[C@H]1/C=C/C(F)F	3
CN[C@]1(NC(=O)c2nccnn2)[C@H](C)[C@@H](O)[C@H]1/C=C/C(F)F	2
CN[C@]1(NC(=O)c2nccnn2)[C@@H](/C=C/C(F)F)[C@@H](O)[C@H]1C	0

## C16H21BN2O4 (±4 kJ/mol)

isomer	relative enthalpy (kJ/mol)
O=C(O)[C@H]1CC[C@@H](/N=N/[C@H]2CC[C@@H]2B(O)O)Cc2ccccc21	208
CCCc1cnc2ccc(B(O)O)c([C@H](O)NC(C)=O)c2c1C	40
CCO[C@H]1[C@H](C(=O)N(B(O)O)c2ccccc2)CCC[C@H]1C#N	0

## C19H29BO3 (±1.4 kJ/mol)

isomer	relative enthalpy (kJ/mol)
C[C@H](CCC(=O)c1ccccc1)[C@@]1(C)CCCC[C@H](B(O)O)C1	13
C[C@H](CCC(=O)c1ccccc1)[C@]1(C)CCCC[C@H](B(O)O)C1	12
C[C@H](CCC(=O)c1ccccc1)[C@@]1(C)CCCC[C@@H](B(O)O)C1	9
C[C@H](CCC(=O)c1ccccc1)[C@]1(C)CCCC[C@@H](B(O)O)C1	0

## C4H7ClFN (±1.4 kJ/mol)

isomer	relative enthalpy (kJ/mol)
F[C@H]1CCN(Cl)C1	78
C/N=C(\Cl)CCF	0

## C8H10ClNSi (±0.9 kJ/mol)

isomer	relative enthalpy (kJ/mol)
[SiH3]/C=N\Cc1ccc(Cl)cc1	9
[SiH3]/C=N/Cc1ccc(Cl)cc1	0

## C10H14O5 (±3 kJ/mol)

isomer	relative enthalpy (kJ/mol)
COC(Cc1ccco1)(OC)OC(C)=O	160
C=C[C@H](CC(=O)O)OC/C=C/CC(=O)O	114
C=C[C@H](CC(C)=O)OC(=O)CC(=O)OC	93
CC(=O)OCC(=O)OC(=O)CC1CCC1	83
O=C(O)CCC(=O)OC(=O)CC1CCC1	33
CC(=O)CCC(=O)OC(=O)CCC(C)=O	9
COC(=O)[C@H]1CCC(=O)[C@@H](OC(C)=O)C1	5
COC(=O)[C@H]1C[C@H](OC(C)=O)CCC1=O	0

## C10H11NO2S2 (±3 kJ/mol)

isomer	relative enthalpy (kJ/mol)
C#CCNS(=O)(=O)c1cccc(SC)c1	199
O=S(=O)(C/C=N/c1ccccc1)[C@H]1CS1	129
CSc1ccc2c(S(C)(=O)=O)c[nH]c2c1	0

## C8H10N2O2 (±2 kJ/mol)

isomer	relative enthalpy (kJ/mol)
C=C[C@H](C#N)C[C@H](C=C)[N+](=O)[O-]	434
N#CC[C@H]1C=CCC[C@@H]1[N+](=O)[O-]	335
NC/C(=N\O)Oc1ccccc1	236
OC/C(Cc1ccncc1)=N/O	219
N/C(COc1ccccc1)=N\O	193
CC(=O)N[C@H]1N[C@@H]1c1ccco1	163
Nc1ccc(C/C(O)=N/O)cc1	143
NC(=O)[C@@H]1C=C[C@H](C(N)=O)C=C1	0